Computed reaction energies (isolated molecules, 298.15 K, ±3 kJ/mol):

reaction                                                                                               reaction enthalpy (kJ/mol)  ΔG (kJ/mol)
CSc1nc(OC(C)=O)c[nH]1 + hydrogen peroxide (OO) ⇌ CC(=O)Oc1c[nH]c(S(C)=O)n1 + water (O)                 -209.9                      -202.1
CSc1nc(OC(C)=O)c[nH]1 + nitric acid (O[N+](=O)[O-]) ⇌ CSc1nc(OC(C)=O)c([N+](=O)[O-])[nH]1 + water (O)  -114.1                      -106.6
CSc1nc(OC(C)=O)c[nH]1 + chlorine (ClCl) ⇌ CC(=O)Oc1c[nH]c(SCCl)n1 + hydrogen chloride (Cl)             -110.2                      -106.0
CSc1nc(OC(C)=O)c[nH]1 + chlorine (ClCl) ⇌ CSc1nc(OC(C)=O)c(Cl)[nH]1 + hydrogen chloride (Cl)           -99.6                       -98.3
CSc1nc(OC(C)=O)c[nH]1 + methane (C) ⇌ ethane (CC) + CSc1nc(OC=O)c[nH]1                                 42.2                        41.7
CSc1nc(OC(C)=O)c[nH]1 + chlorine (ClCl) ⇌ CSc1nc(OC(=O)CCl)c[nH]1 + hydrogen chloride (Cl)             -95.3                       -91.3
CSc1nc(OC(C)=O)c[nH]1 + water (O) ⇌ acetic acid (CC(=O)O) + CSc1nc(O)c[nH]1                            -7.8                        -13.8